## Isomers, calculated (isolated molecules, 298.15 K)

### C7H10F2O2 (±0.5 kcal/mol)

isomer: ΔH relative to the lowest isomer listed (kcal/mol)
C=CC[C@H](CC(F)F)C(=O)O: 0.0
O=C(O)[C@H](CC(F)F)C1CC1: 4.9
CCCC(=O)C(=O)CC(F)F: 6.9
C=C(C)COC(=O)CC(F)F: 7.1
C=CCCOC(=O)CC(F)F: 9.4
CC(=O)C[C@H](O)/C=C/C(F)F: 15.3
CC(=O)C/C=C/OCC(F)F: 25.8
O=C[C@H](/C=C/CCO)C(F)F: 26.6
O=CC[C@H](C[C@@H]1CO1)C(F)F: 34.1
C=C[C@H](OC)O/C=C/C(F)F: 46.4
C=CO[C@H](/C=C/C(F)F)OC: 47.2
C=C[C@H](O/C=C/OC)C(F)F: 56.4

### C16H18N4O3S (±0.3 kcal/mol)

CC(=O)Nc1cc(C[C@H]2CNCS[C@H]2C(=O)O)cc2ncncc12: 0.0
CC(=O)Nc1cc(C[C@H]2CNCS[C@@H]2C(=O)O)cc2ncncc12: 0.4

### C12H14N6O3S (±0.9 kcal/mol)

COC(=O)[C@H](NC(=O)c1ccnnn1)C(C)(C)c1ncsn1: 0.0
CC(=O)[C@H]1OC[C@H](C#N)[C@@H]2[C@H]1NC[C@@H]2NC(=O)c1nnsn1: 1.7
NC(=O)c1ccc([C@](O)(Cc2cnsn2)NN/C=N\O)cc1: 13.7
COc1nnn(C(=O)OCN[C@H]2CCc3cccnc3S2)n1: 14.0
O=S(=O)(c1nnon1)c1ncc2c(n1)[C@H]1CCCC[C@@H]1CN2: 53.0
CC(=O)Nc1ccc(/C(=N\O)NO)cc1CCc1nnns1: 56.5

### C9H15NO (±0.2 kcal/mol)

C=C(C)CN(C)/C=C/C(C)=O: 0.0
C=C(C)CN(C)/C=C\C(C)=O: 5.8

### C11H20ClNO3 (±0.3 kcal/mol)

CC(=O)N[C@H](C)OC[C@@H](CCl)[C@H]1CCOC1: 0.0
CC(=O)N[C@H](C)OC[C@H](CCl)[C@H]1CCOC1: 0.2
CC(=O)N[C@H](C)OC[C@@H](CCl)[C@@H]1CCOC1: 1.0
CC(=O)N[C@H](C)OC[C@H](CCl)[C@@H]1CCOC1: 1.4

### C5H11N3O (±0.19 kcal/mol)

NCC/C=N/CC(N)=O: 0.0
NCC/C=N\CC(N)=O: 1.8